**Conformers of C[C@]12CCO[C@H]1[C@H](Cl)[C@@H](C(=O)O)C[C@@](C)([N+](=O)[O-])CC2 (computed, gas phase, atoms numbered as in the SMILES, hydrogens last, from a machine-learned potential, ±0.004 eV)**

conformer: shape | ΔE (eV)
- 1: C7-C9-C10-O11 36°; C9-C10-O12-H31 -176°; C13-C14-N16-O17 115° | 0.000
- 2: C7-C9-C10-O11 -136°; C9-C10-O12-H31 178°; C13-C14-N16-O17 -115° | 0.021
- 3: C7-C9-C10-O11 -139°; C9-C10-O12-H31 176°; C13-C14-N16-O17 -40° | 0.108
- 4: C7-C9-C10-O11 34°; C9-C10-O12-H31 -175°; C13-C14-N16-O17 136° | 0.117
- 5: C7-C9-C10-O11 -145°; C9-C10-O12-H31 175°; C13-C14-N16-O17 -48° | 0.158